Computed geometry and vibrations (gas phase, Å, at the energy minimum)

**CCCNC(=O)OCN, C5H12N2O2**

21
C5H12N2O2
H 0.779 0.458 1.895
H -0.555 -1.526 1.255
H 0.068 -1.212 3.666
N -0.245 0.937 0.176
H 1.009 1.618 -4.299
N 0.905 0.616 -4.246
C 1.220 0.127 -2.954
C -0.257 0.560 1.575
C -0.962 -1.097 3.329
H -0.698 1.384 2.137
H 1.107 -0.953 -2.918
C 0.598 0.330 -0.693
H 2.239 0.388 -2.684
C -1.007 -0.734 1.852
H -1.483 -2.032 3.523
O 1.487 -0.432 -0.382
H -1.427 -0.322 3.939
H -0.039 0.377 -4.513
O 0.329 0.706 -1.961
H -1.023 1.434 -0.217
H -2.043 -0.628 1.520

Harmonic vibrations (cm^-1): 37, 56, 76, 86, 120, 174, 234, 276, 305, 354, 385, 429, 441, 567, 710, 763, 794, 819, 887, 904, 936, 965, 996, 1062, 1138, 1165, 1185, 1197, 1262, 1264, 1302, 1337, 1354, 1389, 1416, 1418, 1425, 1484, 1501, 1509, 1516, 1523, 1560, 1680, 1779, 3036, 3038, 3057, 3082, 3096, 3106, 3118, 3122, 3155, 3534, 3624, 3665
Zero-point energy: 115.0 kcal/mol
Entropy at 298.15 K (vibrations below 60 cm^-1 counted as 60): 432.9 J/(mol K)
Rotational constants (GHz): 5.407, 0.606, 0.587

**COC[C@H](C)ON[C@H]1[C@H](O)S[C@@H](S(C)(=O)=O)N[C@]1(B(O)O)[C@H](C)O, C11H25BN2O8S2**

49
C11H25BN2O8S2
H -3.358 0.969 0.947
C -0.040 2.943 1.776
H -1.546 -1.553 1.988
H 0.700 -6.314 2.598
H -0.336 -5.615 3.863
C 0.395 0.236 0.365
O 0.727 0.741 -4.469
N 0.123 1.545 -1.771
C 1.515 1.443 -2.081
C -1.117 -2.445 1.518
H 3.502 1.007 0.671
H 0.011 -1.222 -0.991
C 1.898 0.050 0.168
H -2.474 -2.435 -0.141
B -1.827 1.203 -0.266
C 0.394 -5.390 3.079
H -1.719 -4.009 0.181
H 0.223 -2.835 3.140
O -2.411 1.111 0.963
H -1.408 -3.509 3.347
C -0.243 1.448 -0.339
C -2.148 -3.121 0.638
O -2.496 1.117 -1.452
H 0.725 2.351 2.273
H 2.182 -0.910 0.604
S 1.706 1.596 -3.864
C 1.236 3.271 -4.164
H 1.924 3.934 -3.648
O -0.164 -4.564 2.085
H -0.771 3.601 -1.260
H -3.435 0.943 -1.386
H -3.015 -3.416 1.230
O 2.557 1.125 0.799
H 1.317 3.403 -5.240
H 2.076 2.263 -1.634
H -0.417 0.909 -2.349
H 0.212 3.413 -3.835
C 0.093 2.823 0.274
H 1.121 3.084 0.009
H -1.024 2.630 2.113
O 3.095 1.446 -4.174
C -0.601 -3.340 2.621
H 1.267 -4.917 3.540
N -0.346 -0.945 -0.078
O 0.028 -2.040 0.765
O -0.797 3.773 -0.312
S 2.345 -0.116 -1.589
H 0.209 0.331 1.435
H 0.106 3.987 2.049

Harmonic vibrations (cm^-1): 18, 25, 30, 44, 47, 68, 75, 82, 95, 97, 111, 115, 143, 161, 169, 183, 189, 196, 210, 224, 231, 234, 237, 260, 274, 279, 290, 327, 328, 336, 351, 357, 373, 389, 406, 419, 443, 457, 473, 476, 490, 510, 513, 525, 558, 575, 600, 625, 657, 676, 685, 710, 761, 806, 828, 839, 879, 901, 927, 945, 947, 950, 954, 970, 979, 986, 1005, 1025, 1045, 1071, 1082, 1094, 1106, 1124, 1137, 1146, 1150, 1164, 1177, 1180, 1190, 1195, 1199, 1208, 1242, 1243, 1289, 1290, 1312, 1314, 1331, 1341, 1346, 1353, 1376, 1380, 1381, 1388, 1397, 1410, 1412, 1421, 1428, 1447, 1456, 1465, 1480, 1489, 1497, 1500, 1503, 1504, 1510, 1511, 1512, 1522, 2974, 2992, 3018, 3019, 3030, 3046, 3047, 3060, 3060, 3064, 3087, 3088, 3124, 3135, 3142, 3149, 3160, 3168, 3184, 3441, 3512, 3770, 3817, 3872, 3876
Zero-point energy: 250.5 kcal/mol
Entropy at 298.15 K (vibrations below 60 cm^-1 counted as 60): 752.2 J/(mol K)
Rotational constants (GHz): 0.299, 0.130, 0.114

**COC[C@H](C)ON[C@H]1[C@@H](O)S[C@H](S(C)(=O)=O)N[C@]1(B(O)O)[C@@H](C)O, C11H25BN2O8S2**

49
C11H25BN2O8S2
H 0.552 -3.575 1.309
H 1.406 0.938 -1.739
C 0.433 0.356 -0.063
S 0.429 1.607 2.428
C -1.151 2.139 1.741
C -0.975 0.872 -0.430
C 0.230 -3.714 0.272
O 1.295 2.558 0.080
H 4.677 -0.985 -2.121
O -0.250 2.164 -2.540
H -2.851 0.238 -1.197
O 2.497 -0.399 -0.856
C 2.776 -1.686 -1.407
H -2.629 1.522 0.579
H -0.553 -1.478 -2.191
N 1.199 0.060 -1.272
H -3.205 1.032 4.680
N -1.715 1.161 0.843
C -1.875 -0.249 -1.041
C 4.285 -1.784 -1.495
H 2.578 -3.763 -0.908
H 0.500 -4.727 -0.045
O -3.593 2.652 2.428
H 4.730 -1.694 -0.504
C 1.197 1.349 0.813
C -2.429 0.886 3.932
H -2.252 -1.514 -2.700
H 4.582 -2.741 -1.922
H -2.147 -0.862 0.746
S -2.330 2.422 3.071
H 2.319 -1.740 -2.396
H 2.586 -2.663 0.488
H -0.845 -3.577 0.206
O 0.815 -2.747 -0.570
H -1.912 3.889 -1.646
O -1.857 3.147 -1.042
H 1.768 3.197 0.620
H -1.035 3.139 1.309
H -2.711 0.109 3.229
H 0.326 -0.580 0.483
B -0.989 2.153 -1.393
H -1.232 -0.122 -3.101
O -2.039 -1.302 -0.107
H 2.182 0.936 1.031
O -1.772 3.410 3.944
H -0.319 2.965 -3.062
C 2.217 -2.793 -0.539
C -1.442 -0.877 -2.347
H -1.474 0.671 4.402

Harmonic vibrations (cm^-1): 29, 38, 44, 54, 68, 84, 90, 96, 108, 113, 123, 127, 133, 152, 164, 181, 187, 192, 206, 214, 239, 244, 249, 268, 274, 281, 291, 304, 325, 328, 354, 367, 384, 393, 395, 421, 435, 456, 459, 494, 504, 518, 526, 541, 545, 564, 581, 639, 650, 673, 707, 736, 776, 807, 860, 864, 879, 915, 919, 938, 944, 949, 955, 972, 980, 991, 1009, 1015, 1049, 1057, 1076, 1097, 1118, 1130, 1149, 1153, 1155, 1156, 1177, 1189, 1190, 1193, 1202, 1218, 1242, 1244, 1278, 1289, 1304, 1321, 1328, 1332, 1350, 1353, 1374, 1376, 1379, 1386, 1395, 1400, 1414, 1416, 1434, 1452, 1453, 1462, 1474, 1494, 1494, 1500, 1505, 1506, 1507, 1510, 1519, 1521, 2926, 2961, 2986, 3000, 3021, 3040, 3046, 3056, 3065, 3066, 3082, 3104, 3123, 3132, 3139, 3154, 3172, 3175, 3186, 3452, 3497, 3730, 3823, 3864, 3872
Zero-point energy: 250.6 kcal/mol
Entropy at 298.15 K (vibrations below 60 cm^-1 counted as 60): 741.9 J/(mol K)
Rotational constants (GHz): 0.323, 0.141, 0.137

**COCCCCC(C)C, C8H18O**

27
C8H18O
C 3.186 -1.412 1.285
C -1.039 -0.487 -1.260
H -3.492 2.671 -1.129
H 2.320 0.514 0.961
C -2.891 2.564 -2.038
H 0.885 -1.385 2.868
H 0.500 0.319 2.616
C 1.005 -0.956 0.148
H -0.811 0.002 0.812
H -1.388 -1.509 -1.092
H 2.880 -2.427 1.546
C 1.975 -0.490 1.231
H -2.864 0.438 -0.584
H 0.646 -1.959 0.407
C -0.185 -0.036 -0.083
C 1.306 -0.413 2.598
H 3.694 -1.453 0.321
H 3.905 -1.078 2.033
H -2.484 3.533 -2.313
C -2.245 0.393 -1.491
H -0.436 -0.501 -2.171
H -2.869 -0.008 -2.299
H -3.539 2.205 -2.844
O -1.807 1.692 -1.830
H 0.166 0.982 -0.265
H 2.025 -0.137 3.369
H 1.555 -1.062 -0.793

Harmonic vibrations (cm^-1): 32, 60, 77, 112, 126, 156, 226, 232, 255, 274, 288, 320, 388, 430, 455, 554, 743, 814, 838, 912, 929, 934, 966, 977, 1027, 1068, 1086, 1093, 1158, 1170, 1178, 1193, 1204, 1225, 1245, 1265, 1298, 1316, 1336, 1348, 1376, 1392, 1406, 1413, 1422, 1426, 1481, 1482, 1484, 1496, 1499, 1502, 1510, 1512, 1512, 1518, 1528, 2966, 2991, 2998, 3001, 3011, 3024, 3027, 3028, 3034, 3043, 3044, 3068, 3090, 3095, 3100, 3108, 3116, 3138
Zero-point energy: 157.5 kcal/mol
Entropy at 298.15 K (vibrations below 60 cm^-1 counted as 60): 450.2 J/(mol K)
Rotational constants (GHz): 3.916, 0.515, 0.495

**CO[C@H]1CCNc2cnccc21, C9H12N2O**

24
C9H12N2O
H -1.068 -0.262 -1.324
H 0.242 -1.155 3.584
C -0.162 0.174 -0.878
N -0.859 0.566 3.362
C -0.146 -0.437 2.868
C -0.052 1.495 -2.826
C -1.118 1.383 1.127
H -1.902 2.285 2.914
H -0.980 1.034 -3.179
H -1.510 2.138 0.461
C 1.013 -0.757 -1.154
C -1.332 1.469 2.494
H 1.056 -1.017 -2.211
C -0.384 0.323 0.607
C 0.130 -0.614 1.506
H 1.937 -0.244 -0.884
H -0.072 -2.521 -0.573
H -0.036 2.539 -3.123
N 0.939 -1.667 1.085
C 0.872 -2.020 -0.322
H 1.685 -2.710 -0.543
H 0.794 0.984 -3.290
O 0.020 1.469 -1.417
H 0.933 -2.453 1.714

Harmonic vibrations (cm^-1): 61, 86, 134, 190, 198, 263, 296, 320, 401, 418, 445, 470, 507, 546, 573, 636, 698, 746, 795, 844, 854, 907, 920, 953, 977, 1015, 1052, 1074, 1121, 1126, 1155, 1183, 1198, 1205, 1228, 1240, 1251, 1265, 1308, 1323, 1349, 1379, 1385, 1398, 1437, 1478, 1490, 1503, 1512, 1520, 1523, 1533, 1620, 1649, 2947, 2969, 3000, 3052, 3064, 3096, 3110, 3140, 3141, 3183, 3212, 3596
Zero-point energy: 127.6 kcal/mol
Entropy at 298.15 K (vibrations below 60 cm^-1 counted as 60): 416.7 J/(mol K)
Rotational constants (GHz): 1.514, 0.821, 0.548

**O=C(Nc1nnc[nH]1)N[C@]12CCN[C@@H](B(O)O)[C@@H]1CN2, C9H16BN7O3**

36
C9H16BN7O3
H -0.532 -0.309 3.232
B -1.014 3.497 1.528
O -0.525 4.594 0.882
H -0.691 5.439 1.302
H -1.395 2.060 -0.069
H -1.942 1.182 2.284
N -0.894 -2.180 -1.520
C 0.216 -1.486 -1.090
N -0.069 -0.297 -0.489
C -0.787 2.091 0.844
H -1.815 -1.788 -1.420
H 1.997 -0.122 2.161
N 0.306 -4.023 -2.517
C -0.840 -3.372 -2.214
N 2.140 0.733 -0.470
N -1.178 0.912 1.680
H 0.799 1.897 -1.722
N -1.892 -4.010 -2.651
H 2.353 0.085 -1.216
C 1.026 -0.302 1.702
C 1.440 1.999 -0.846
C 0.664 1.836 0.472
H 0.867 -1.378 1.643
H 2.089 2.865 -0.945
C -0.085 0.396 2.535
O -1.691 3.529 2.714
H 1.222 -3.683 -2.272
H 1.327 2.195 1.261
H 0.548 -5.882 -3.579
O 1.353 -1.911 -1.269
H -1.823 4.398 3.096
N -1.417 -5.152 -3.282
H -0.976 -0.221 -0.037
C 0.974 0.348 0.331
C -0.119 -5.135 -3.189
H 0.364 1.198 3.133

Harmonic vibrations (cm^-1): 25, 32, 42, 50, 72, 96, 106, 124, 148, 200, 219, 259, 303, 311, 325, 347, 364, 387, 420, 446, 450, 457, 484, 493, 549, 571, 582, 628, 638, 686, 701, 707, 726, 758, 778, 792, 824, 826, 834, 853, 863, 896, 932, 950, 970, 979, 986, 1014, 1023, 1026, 1028, 1036, 1056, 1087, 1103, 1120, 1125, 1150, 1163, 1177, 1207, 1239, 1243, 1245, 1258, 1266, 1298, 1309, 1315, 1341, 1363, 1374, 1376, 1392, 1414, 1426, 1446, 1481, 1494, 1500, 1515, 1517, 1530, 1570, 1654, 1732, 2982, 2992, 3046, 3060, 3061, 3100, 3118, 3126, 3282, 3465, 3541, 3550, 3610, 3645, 3866, 3870
Zero-point energy: 183.1 kcal/mol
Entropy at 298.15 K (vibrations below 60 cm^-1 counted as 60): 570.7 J/(mol K)
Rotational constants (GHz): 0.849, 0.152, 0.145